One bond to hydrogen stretched or pressed: calculated positions (Å) and forces (meV/Å, ±9); atoms in the order of the SMILES, hydrogens last

molecule,bond,relaxed length (Å),length (Å),"force on H, away from its neighbour (meV/Å)",energy above the relaxed shape (meV)
OCC[C@H]1CC[C@@H](c2ccccc2)C1,C12–H29,1.082,1.190,-2795,169
O[C@H](S)C[C@@H]1CO1,C4–H12,1.091,1.004,3701,148
C#C[C@H]1CC[C@@H]1c1ccc(C#N)cc1,C4–H18,1.087,1.196,-2650,160
CO[C@H]1O[C@@H]1[SiH3],Si6–H14,1.473,1.296,4940,383

**OCC[C@H]1CC[C@@H](c2ccccc2)C1**

{"atoms": ["O", "C", "C", "C", "C", "C", "C", "C", "C", "C", "C", "C", "C", "C", "H", "H", "H", "H", "H", "H", "H", "H", "H", "H", "H", "H", "H", "H", "H", "H", "H", "H"],
 "positions": [[-2.86, -1.417, 3.399], [-2.087, -2.425, 2.756], [-1.859, -1.997, 1.323], [-1.115, -0.678, 1.194], [0.295, -0.683, 1.806], [1.096, 0.385, 1.03], [0.163, 0.883, -0.101], [0.867, 1.272, -1.372], [0.739, 2.559, -1.893], [1.382, 2.925, -3.072], [2.167, 2.003, -3.752], [2.305, 0.715, -3.243], [1.661, 0.356, -2.066], [-0.854, -0.253, -0.246], [-2.999, -1.678, 4.311], [-1.128, -2.552, 3.267], [-2.613, -3.383, 2.778], [-1.288, -2.783, 0.818], [-2.827, -1.925, 0.822], [-1.705, 0.102, 1.681], [0.277, -0.492, 2.879], [0.746, -1.668, 1.663], [2.002, -0.044, 0.603], [1.409, 1.213, 1.665], [-0.379, 1.76, 0.264], [0.129, 3.282, -1.367], [1.268, 3.929, -3.457], [2.67, 2.284, -4.667], [2.976, -0.083, -3.817], [1.779, -0.65, -1.682], [-1.754, 0.054, -0.78], [-0.404, -1.084, -0.8]],
 "forces": [[-9.0, -13.0, 50.0], [-6.0, -6.0, -2.0], [12.0, -14.0, -10.0], [15.0, 5.0, -3.0], [-1.0, 7.0, 29.0], [13.0, -5.0, -25.0], [0.0, 20.0, 22.0], [-1.0, 62.0, -14.0], [-14.0, -25.0, 23.0], [-25.0, 18.0, 14.0], [125.0, -76.0, -118.0], [1432.0, -1705.0, -1251.0], [80.0, -121.0, -42.0], [-13.0, -13.0, -17.0], [2.0, 14.0, -48.0], [8.0, 0.0, 4.0], [3.0, 9.0, 4.0], [-13.0, 10.0, 3.0], [-2.0, -3.0, 0.0], [1.0, 0.0, 3.0], [-2.0, -4.0, -4.0], [-3.0, -1.0, -3.0], [-9.0, 3.0, 9.0], [-3.0, -3.0, -2.0], [9.0, -14.0, -14.0], [-2.0, 4.0, 4.0], [11.0, -23.0, 3.0], [-29.0, -5.0, 34.0], [-1574.0, 1873.0, 1351.0], [-9.0, 7.0, 4.0], [5.0, 4.0, 0.0], [-1.0, -2.0, 1.0]]}

**O[C@H](S)C[C@@H]1CO1**

{"atoms": ["O", "C", "S", "C", "C", "C", "O", "H", "H", "H", "H", "H", "H", "H", "H"],
 "positions": [[-0.907, -1.533, 1.782], [-0.972, -0.784, 0.592], [-1.621, -1.761, -0.799], [0.419, -0.23, 0.351], [0.459, 0.756, -0.776], [1.272, 1.966, -0.693], [-0.144, 2.026, -0.497], [-1.747, -1.985, 1.894], [-1.682, 0.044, 0.679], [-0.622, -2.654, -0.797], [1.104, -1.058, 0.157], [0.712, 0.224, 1.197], [0.217, 0.371, -1.76], [1.625, 2.438, -1.6], [1.861, 2.141, 0.198]],
 "forces": [[10.0, 7.0, 4.0], [-26.0, -45.0, -69.0], [1.0, -12.0, 2.0], [-1016.0, -1575.0, -2932.0], [-17.0, -46.0, -100.0], [-20.0, -10.0, -6.0], [0.0, -9.0, 23.0], [3.0, 7.0, 1.0], [0.0, 1.0, -1.0], [-14.0, 9.0, -2.0], [-24.0, -26.0, -54.0], [1082.0, 1671.0, 3120.0], [-1.0, 15.0, 1.0], [10.0, 0.0, 3.0], [10.0, 13.0, 11.0]]}

**C#C[C@H]1CC[C@@H]1c1ccc(C#N)cc1**

{"atoms": ["C", "C", "C", "C", "C", "C", "C", "C", "C", "C", "C", "N", "C", "C", "H", "H", "H", "H", "H", "H", "H", "H", "H", "H", "H"],
 "positions": [[3.86, 0.576, -0.883], [2.716, 0.368, -1.202], [1.341, 0.082, -1.57], [1.054, -0.925, -2.712], [-0.167, -1.419, -1.908], [0.493, -0.83, -0.64], [-0.35, -0.197, 0.421], [0.125, 0.903, 1.14], [-0.644, 1.484, 2.136], [-1.907, 0.966, 2.427], [-2.707, 1.56, 3.457], [-3.355, 2.037, 4.291], [-2.394, -0.131, 1.715], [-1.616, -0.701, 0.717], [4.869, 0.765, -0.609], [0.798, 1.012, -1.749], [0.885, -0.512, -3.702], [1.914, -1.755, -2.762], [-0.385, -2.484, -1.918], [-1.066, -0.862, -2.168], [1.156, -1.575, -0.195], [1.106, 1.302, 0.917], [-0.276, 2.336, 2.69], [-3.373, -0.525, 1.942], [-1.997, -1.548, 0.163]],
 "forces": [[38.0, 12.0, 10.0], [-6.0, 7.0, 1.0], [54.0, -50.0, 21.0], [1699.0, -1676.0, -53.0], [93.0, -100.0, 15.0], [-15.0, 8.0, -7.0], [30.0, 23.0, 2.0], [-18.0, -32.0, -15.0], [17.0, 16.0, 6.0], [-25.0, -15.0, -1.0], [-16.0, 14.0, 25.0], [17.0, -8.0, -23.0], [51.0, 4.0, -28.0], [-31.0, 3.0, 26.0], [-29.0, -8.0, -6.0], [0.0, -20.0, -23.0], [71.0, -67.0, -31.0], [-1897.0, 1847.0, 102.0], [-5.0, 24.0, 1.0], [-14.0, 25.0, -21.0], [8.0, -5.0, -6.0], [5.0, 6.0, 2.0], [-2.0, -6.0, 0.0], [-23.0, -5.0, 8.0], [-2.0, 2.0, -2.0]]}

**CO[C@H]1O[C@@H]1[SiH3]**

{"atoms": ["C", "O", "C", "O", "C", "Si", "H", "H", "H", "H", "H", "H", "H", "H"],
 "positions": [[0.56, -1.012, 2.358], [0.126, -1.252, 1.026], [-0.051, -0.084, 0.337], [1.105, 0.527, -0.193], [0.146, -0.107, -1.108], [-0.739, 1.084, -2.243], [1.536, -0.525, 2.362], [0.63, -1.979, 2.844], [-0.161, -0.389, 2.892], [-0.743, 0.613, 0.806], [0.509, -1.058, -1.485], [-1.849, 0.387, -2.922], [0.198, 1.606, -3.253], [-1.201, 2.055, -1.52]],
 "forces": [[17.0, -3.0, 1.0], [-4.0, 21.0, 17.0], [0.0, -3.0, -26.0], [-2.0, 14.0, 15.0], [19.0, -70.0, -50.0], [1686.0, -3573.0, -2672.0], [-19.0, -9.0, -3.0], [2.0, 0.0, 2.0], [4.0, 0.0, -1.0], [2.0, -5.0, 12.0], [14.0, -12.0, 20.0], [12.0, -38.0, -27.0], [31.0, -31.0, -31.0], [-1762.0, 3710.0, 2745.0]]}